# Bond dissociation enthalpies of NC=CBr, computed (gas phase, 298.15 K, machine-learned potential, ±1.6 kJ/mol)

| bond | radicals formed | bond dissociation enthalpy (kJ/mol) |
| --- | --- | --- |
| C-Br | [CH]=CN + bromine atom, [Br] | 351.5 |
| N-H | [NH]C=CBr + hydrogen atom, [H] | 373.8 |
| C-N | amino radical, [NH2] + [CH]=CBr | 433.5 |
| C-H | N[C]=CBr + hydrogen atom, [H] | 445.8 |
| C-H | NC=[C]Br + hydrogen atom, [H] | 472.5 |